# Calculated conformers (isolated molecules, atoms numbered as in the SMILES, hydrogens last, ±0.4 kJ/mol)

## CC(=O)CCc1cccc(C#N)c1

| conformer | shape | energy above the lowest (kJ/mol) |
| --- | --- | --- |
| 1 | C1-C2-C4-C5 -163°; C2-C4-C5-C6 72°; C4-C5-C6-C7 -97° | 0.00 |
| 2 | C1-C2-C4-C5 -162°; C2-C4-C5-C6 73°; C4-C5-C6-C7 83° | 1.68 |
| 3 | C1-C2-C4-C5 179°; C2-C4-C5-C6 179°; C4-C5-C6-C7 -90° | 3.43 |

## Br[SiH2]OCOc1ccccc1

| conformer | shape | energy above the lowest (kJ/mol) |
| --- | --- | --- |
| 1 | Br1-Si2-O3-C4 55°; Si2-O3-C4-O5 45°; O3-C4-O5-C6 75°; C4-O5-C6-C7 171° | 0.00 |
| 2 | Br1-Si2-O3-C4 85°; Si2-O3-C4-O5 -51°; O3-C4-O5-C6 -77°; C4-O5-C6-C7 -169° | 3.10 |
| 3 | Br1-Si2-O3-C4 -161°; Si2-O3-C4-O5 -45°; O3-C4-O5-C6 -77°; C4-O5-C6-C7 13° | 7.64 |
| 4 | Br1-Si2-O3-C4 -60°; Si2-O3-C4-O5 175°; O3-C4-O5-C6 -77°; C4-O5-C6-C7 9° | 8.72 |
| 5 | Br1-Si2-O3-C4 54°; Si2-O3-C4-O5 -162°; O3-C4-O5-C6 -78°; C4-O5-C6-C7 13° | 11.13 |

## Cc1nnc(S[C@@]2(C(C)(C)C)[C@@H](CO)COC[C@@H]2/C=N/O)s1

| conformer | shape | energy above the lowest (kJ/mol) |
| --- | --- | --- |
| 1 | N4-C5-S6-C7 64°; C5-S6-C7-C8 71°; S6-C7-C8-C9 -86°; C7-C12-C13-O14 -177°; C12-C13-O14-H38 177°; S6 on C7 axial; C8 on C7 equatorial; C13 on C12 equatorial; C19 on C18 axial | 0.00 |
| 2 | N4-C5-S6-C7 61°; C5-S6-C7-C8 74°; S6-C7-C8-C9 157°; C7-C12-C13-O14 68°; C12-C13-O14-H38 179°; S6 on C7 axial; C8 on C7 equatorial; C13 on C12 equatorial; C19 on C18 axial | 5.16 |
| 3 | N4-C5-S6-C7 62°; C5-S6-C7-C8 73°; S6-C7-C8-C9 -81°; C7-C12-C13-O14 -93°; C12-C13-O14-H38 -72°; S6 on C7 axial; C8 on C7 equatorial; C13 on C12 equatorial; C19 on C18 axial | 5.64 |
| 4 | N4-C5-S6-C7 60°; C5-S6-C7-C8 68°; S6-C7-C8-C9 150°; C7-C12-C13-O14 -175°; C12-C13-O14-H38 64°; S6 on C7 axial; C8 on C7 equatorial; C13 on C12 equatorial; C19 on C18 axial | 15.25 |
| 5 | N4-C5-S6-C7 32°; C5-S6-C7-C8 171°; S6-C7-C8-C9 -167°; C7-C12-C13-O14 -166°; C12-C13-O14-H38 -170° | 16.29 |